Reaction enthalpies from bond strengths, computed (isolated molecules, 298.15 K, bond dissociation enthalpies in kJ/mol, machine-learned potential, ±2 kJ/mol):

COc1ccc(Cc2ccccc2)cn1 + ammonia (N) → COc1ccc(CN)cn1 + benzene (c1ccccc1); broken C-C in COc1ccc(Cc2ccccc2)cn1 379.5, N-H in ammonia (N) 448.6; formed C-N in COc1ccc(CN)cn1 307.7, C-H in benzene (c1ccccc1) 471.0; ΔH 828.1 - 778.7 = 49.4 kJ/mol

CCC(N)CCO + chlorine (ClCl) → NCl + CCC(Cl)CCO; broken N-C in CCC(N)CCO 371.5, Cl-Cl in chlorine (ClCl) 242.0; formed N-Cl in NCl 256.4, C-Cl in CCC(Cl)CCO 361.7; ΔH 613.5 - 618.1 = -4.6 kJ/mol

C#Cc1cccnc1[N+](=O)[O-] + hydrogen chloride (Cl) → C#Cc1cccnc1Cl + O=[NH+][O-]; broken C-N in C#Cc1cccnc1[N+](=O)[O-] 263.8, Cl-H in hydrogen chloride (Cl) 431.1; formed C-Cl in C#Cc1cccnc1Cl 387.4, N-H in O=[NH+][O-] 294.5; ΔH 694.9 - 681.9 = 13.0 kJ/mol